Heats of reaction (calculated, gas phase, 298.15 K, ±1.5 to 3 kJ/mol):

reaction,reaction enthalpy (kJ/mol)
OC1C=C1 = O=c1cc1 + [H][H],53.8
OC1C=C1 + BrBr = OC1C(Br)C1Br,-181.7
OC1C=C1 + ClCl = OC1(Cl)C=C1 + Cl,-135.8
OC1C=C1 + O = OC1CC1O,-119.2
OC1C=C1 + Cl = OC1CC1Cl,-139.2
OC1C=C1 + Br = OC1CC1Br,-146.6
OC1C=C1 + [H][H] = OC1CC1,-206.5
OC1C=C1S + O = OC1C(O)C1S,-108.4
OC1C=C1S + Br = OC1C(S)C1Br,-124.2
OC1C=C1S + Cl = OC1CC1(S)Cl,-120.8
OC1C=C1S + Br = OC1CC1(S)Br,-128.1
OC1C=C1S + O = OC1CC1(O)S,-114.5
OC1C=C1S = O=c1cc1S + [H][H],44.6
OC1C=C1S + Cl = OC1C(S)C1Cl,-115.6
OC1C=C1S + ClCl = OC1(Cl)C=C1S + Cl,-134.5
OCC1=CC1 + [H][H] = OCC1CC1,-225.6
OCC1=CC1 + O = OCC1(O)CC1,-151.8
OCC1=CC1 = O=CC1=CC1 + [H][H],74.3
OCC1=CC1 + O = OCC1CC1O,-141.4
OCC1=CC1 + Cl = OCC1CC1Cl,-159.9
OCC1=CC1 + Cl = OCC1(Cl)CC1,-167.9
OCC1=CC1 + Br = OCC1CC1Br,-167.6
OCC1=CC1 + ClCl = OCC1=CC1Cl + Cl,-142.3
OCC1=CC1c1ccccc1 + ClCl = OCC1=CC1c1ccc(Cl)cc1 + Cl,-121.6
OCC1=CC1c1ccccc1 + ClCl = OC(Cl)C1=CC1c1ccccc1 + Cl,-134.2
OCC1=CC1c1ccccc1 + O[N+](=O)[O-] = O=[N+]([O-])c1ccccc1C1C=C1CO + O,-123.3
OCC1=CC1c1ccccc1 + ClCl = OCC1=CC1c1cccc(Cl)c1 + Cl,-125.2
OCC1=CC1c1ccccc1 = O=CC1=CC1c1ccccc1 + [H][H],78.2
OCC1=CC1c1ccccc1 + O = OCC1C(O)C1c1ccccc1,-129.6
OCC1=CC1c1ccccc1 + O = OCC1(O)CC1c1ccccc1,-148.4
OCC1=CC1c1ccccc1 + [H][H] = OCC1CC1c1ccccc1,-217.0
OCC1C=C1 + [H][H] = OCC1CC1,-229.7
OCC1C=C1 + BrBr = OCC1C(Br)C1Br,-205.8
OCC1C=C1 = O=CC1C=C1 + [H][H],56.6
OCC1C=C1 + ClCl = OCC1(Cl)C=C1 + Cl,-147.9
OCC1C=C1 = C=C1C=C1 + O,43.4
OCC1C=C1 + C = CC1C=C1 + CO,24.3
OCC1C=C1 + Br = OCC1CC1Br,-171.7
OCC1C=C1 + O = OCC1CC1O,-145.5
OCCC1=CC1 + BrBr = OCCC1(Br)CC1Br,-200.1
OCCC1=CC1 + C = CC1=CC1 + CCO,12.3
OCCC1=CC1 + ClCl = OCC(Cl)C1=CC1 + Cl,-123.1
OCCC1=CC1 + O = OCCC1(O)CC1,-147.4
OCCC1=CC1 + C = CCC1=CC1 + CO,24.9
OCCC1=CC1 = C=CC1=CC1 + O,23.4
OCCC1=CC1 + O = OCCC1CC1O,-133.5
OCCC1=CC1 + [H][H] = OCCC1CC1,-216.6